C58 fullerenes with a closed shell (±4 kcal/mol), computed:

cage          pairs of pentagons that share an edge  roundness (shortest over longest axis)  energy above the lowest C58 cage with a closed shell (kcal/mol)
C58 no. 1058  5                                      0.75                                    28.6
C58 no. 1135  5                                      0.84                                    29.1
C58 no. 1154  6                                      0.81                                    43.2
C58 no. 1120  6                                      0.77                                    43.5
C58 no. 617   7                                      0.81                                    59.3
C58 no. 583   7                                      0.77                                    61.8
C58 no. 706   7                                      0.78                                    67.2
C58 no. 761   8                                      0.77                                    72.5
C58 no. 1046  8                                      0.87                                    81.1
C58 no. 878   8                                      0.73                                    87.9
C58 no. 518   8                                      0.70                                    90.2
C58 no. 489   8                                      0.68                                    92.8
C58 no. 414   8                                      0.75                                    93.7
C58 no. 142   9                                      0.72                                    94.8
C58 no. 302   9                                      0.66                                    100.8
C58 no. 493   8                                      0.67                                    101.0
C58 no. 144   9                                      0.71                                    101.8
C58 no. 634   9                                      0.78                                    102.3
C58 no. 319   9                                      0.67                                    104.8
C58 no. 485   9                                      0.68                                    110.2
C58 no. 261   9                                      0.64                                    116.4
C58 no. 440   9                                      0.70                                    119.6
C58 no. 394   9                                      0.63                                    121.3
C58 no. 488   9                                      0.69                                    122.0
C58 no. 438   10                                     0.73                                    122.5
C58 no. 868   9                                      0.67                                    126.2
C58 no. 231   10                                     0.65                                    127.5
C58 no. 165   10                                     0.64                                    134.0
C58 no. 363   10                                     0.62                                    137.6
C58 no. 57    10                                     0.58                                    143.0